Conformers (computed, isolated molecules, atoms numbered as in the SMILES, hydrogens last, ±0.4 kJ/mol)

**CN(C)[C@H](CO)c1nnn[nH]1**

conformer: shape, ΔE (kJ/mol)
- 1: C1-N2-C4-C5 -73°; N2-C4-C5-O6 -52°; C4-C5-O6-H21 43°; N2-C4-C7-N8 -101°; hydrogen bond O6-H···N2 2.17 Å; hydrogen bond N11-H···O6 2.22 Å, 0.00
- 2: C1-N2-C4-C5 -42°; N2-C4-C5-O6 177°; C4-C5-O6-H21 47°; N2-C4-C7-N8 -167°; hydrogen bond O6-H···N8 2.14 Å, 10.16
- 3: C1-N2-C4-C5 -145°; N2-C4-C5-O6 -67°; C4-C5-O6-H21 80°; N2-C4-C7-N8 -80°; hydrogen bond N11-H···O6 2.22 Å, 11.16
- 4: C1-N2-C4-C5 -158°; N2-C4-C5-O6 177°; C4-C5-O6-H21 75°; N2-C4-C7-N8 108°; hydrogen bond O6-H···N8 2.27 Å, 12.44
- 5: C1-N2-C4-C5 44°; N2-C4-C5-O6 58°; C4-C5-O6-H21 82°; N2-C4-C7-N8 158°, 14.21

**CS/C=C/C=C\c1ccco1**

- 1: C1-S2-C3-C4 0°; C3-C4-C5-C6 -180°; C5-C6-C7-C8 -179°, 0.00
- 2: C1-S2-C3-C4 155°; C3-C4-C5-C6 -179°; C5-C6-C7-C8 180°, 8.33
- 3: C1-S2-C3-C4 180°; C3-C4-C5-C6 -180°; C5-C6-C7-C8 179°, 8.72
- 4: C1-S2-C3-C4 160°; C3-C4-C5-C6 175°; C5-C6-C7-C8 -22°, 12.61
- 5: C1-S2-C3-C4 -152°; C3-C4-C5-C6 174°; C5-C6-C7-C8 -20°, 12.70